**Calculated electron affinities of radicals (isolated molecules, 298.15 K, machine-learned potential, ±2 kJ/mol)**

radical,anion,electron affinity (kJ/mol)
[O]c1cccnc1C1CC1,[O-]c1cccnc1C1CC1,234.9
[CH2]C(=O)CNC(=O)NC=O,[CH2-]C(=O)CNC(=O)NC=O,248.3
CC(=O)[CH]NC(=O)NC=O,CC(=O)[CH-]NC(=O)NC=O,216.4
CC(=O)C[N]C(=O)NC=O,CC(=O)C[N-]C(=O)NC=O,351.8
CC(=O)CNC(=O)[N]C=O,CC(=O)CNC(=O)[N-]C=O,386.8
CC(C)(C)C[N]c1cccc(C=O)c1,CC(C)(C)C[N-]c1cccc(C=O)c1,207.8
[CH2]C(=O)CNS(=O)(=O)c1cccc(Br)c1,[CH2-]C(=O)CNS(=O)(=O)c1cccc(Br)c1,272.1
CC(=O)[CH]NS(=O)(=O)c1cccc(Br)c1,CC(=O)[CH-]NS(=O)(=O)c1cccc(Br)c1,237.9
CC(=O)C[N]S(=O)(=O)c1cccc(Br)c1,CC(=O)C[N-]S(=O)(=O)c1cccc(Br)c1,353.2
C=CCC(C)CC[O],C=CCC(C)CC[O-],192.2
N[N]c1oc(C(F)(F)F)c(NN)c1OCCO,N[N-]c1oc(C(F)(F)F)c(NN)c1OCCO,189.5
N[N]c1c(C(F)(F)F)oc(NN)c1OCCO,N[N-]c1c(C(F)(F)F)oc(NN)c1OCCO,179.0
NNc1oc(C(F)(F)F)c(NN)c1OCC[O],NNc1oc(C(F)(F)F)c(NN)c1OCC[O-],287.2
[CH2]C(=O)c1ccccc1N(C)C,[CH2-]C(=O)c1ccccc1N(C)C,197.7
[O]CN1CCC(Br)C1,[O-]CN1CCC(Br)C1,244.2